**Geometry, computed (isolated molecules, Å, at the energy minimum)**

12
C4H4BrF3
C -1.222 0.578 -0.737
F 2.639 -0.721 0.765
Br -2.177 2.102 0.019
H -1.902 0.150 -1.467
F 1.657 1.111 0.198
C -0.911 -0.387 0.349
H -1.763 -0.821 0.855
C 1.573 -0.224 0.134
F 1.690 -0.553 -1.162
C 0.309 -0.750 0.742
H -0.346 0.980 -1.230
H 0.452 -1.466 1.537
SMILES: FC(F)(F)/C=C\CBr

23
C5H10N2O5S
O -1.903 2.037 -1.840
H 0.082 -1.785 2.561
H -1.145 -1.126 1.450
O -0.541 0.920 3.173
H 1.954 -2.305 -1.515
C -0.087 -1.150 1.693
O 1.816 0.403 2.514
C -0.763 1.764 -1.203
H -1.711 2.018 -2.786
H 1.626 -1.799 0.657
H 1.302 -0.870 -2.336
H 1.083 1.367 0.269
C 0.119 -1.474 -0.704
H 0.513 -2.431 -2.551
O 0.293 1.588 -1.754
C 1.044 -1.805 -1.840
N 0.312 1.455 0.919
H -1.710 0.970 0.505
S 0.423 0.492 2.214
N 0.648 -1.595 0.551
O -1.030 -1.106 -0.880
C -0.963 1.734 0.290
H -1.361 2.696 0.612
SMILES: CC(=O)NCS(=O)(=O)NCC(=O)O